# Calculated bond strengths of N#CC(O)(CC1CO1)Oc1ccccc1 (gas phase, 298.15 K, ±0.6 kcal/mol)

bond: radicals formed, bond dissociation enthalpy (kcal/mol)
- C-C: [C]#N + O[C](CC1CO1)Oc1ccccc1, 109.7
- C-O: N#C[C](CC1CO1)Oc1ccccc1 + [OH], 90.1
- C-C: N#C[C](O)Oc1ccccc1 + [CH2]C1CO1, 82.1
- C-C: [CH2]C(O)(C#N)Oc1ccccc1 + [CH]1CO1, 100.6
- C-O: N#C[C](O)CC1CO1 + [O]c1ccccc1, 56.6
- C-O: N#CC([O])(O)CC1CO1 + [c]1ccccc1, 104.6
- O-H: N#CC([O])(CC1CO1)Oc1ccccc1 + [H], 112.0
- C-H: N#CC(O)([CH]C1CO1)Oc1ccccc1 + [H], 100.4
- C-H: N#CC(O)(C[C]1CO1)Oc1ccccc1 + [H], 103.3
- C-H: N#CC(O)(CC1[CH]O1)Oc1ccccc1 + [H], 104.9
- C-H: N#CC(O)(CC1CO1)Oc1[c]cccc1 + [H], 113.3
- C-H: N#CC(O)(CC1CO1)Oc1c[c]ccc1 + [H], 112.8
- C-H: N#CC(O)(CC1CO1)Oc1cc[c]cc1 + [H], 113.6